Electron affinities of radicals, calculated (isolated molecules, 298.15 K, ±2 kJ/mol)

{"radical": "[NH]Cc1cccc(C=CCS)c1", "anion": "[NH-]Cc1cccc(C=CCS)c1", "electron_affinity_kj_per_mol": 113}
{"radical": "NCc1cccc(C=CC[S])c1", "anion": "NCc1cccc(C=CC[S-])c1", "electron_affinity_kj_per_mol": 240}
{"radical": "CS[CH]C(=O)C(=O)O", "anion": "CS[CH-]C(=O)C(=O)O", "electron_affinity_kj_per_mol": 257}